Reaction enthalpies from bond strengths, computed (gas phase, 298.15 K, bond dissociation enthalpies in kJ/mol, machine-learned potential, ±3 kJ/mol):

CC(=O)NCOC(=O)c1cccc(C(F)(F)F)c1 + hydrogen chloride (Cl) -> acetyl chloride (CC(=O)Cl) + NCOC(=O)c1cccc(C(F)(F)F)c1: ΔH 56.7 kJ/mol
  broken: C-N in CC(=O)NCOC(=O)c1cccc(C(F)(F)F)c1 413.5, Cl-H in hydrogen chloride (Cl) 431.1
  formed: C-Cl in acetyl chloride (CC(=O)Cl) 352.4, N-H in NCOC(=O)c1cccc(C(F)(F)F)c1 435.5